# Enthalpies of isomers, calculated (isolated molecules, 298.15 K)

## C2H6BrNO2S2 (±1.5 kJ/mol)

isomer: relative enthalpy (kJ/mol)
O=S(=O)(CS)NCBr: 0
O=S(=O)(CBr)NCS: 22

## C5H6ClNO (±0.8 kJ/mol)

N#C/C=C/OCCCl: 0
N#C/C=C\OCCCl: 5

## C17H27N3O (±1.3 kJ/mol)

CN(c1cc(C(C)(C)C)ncn1)[C@@H]1OCC[C@@H]2CCC[C@H]21: 0
CN(c1cc(C(C)(C)C)ncn1)[C@@H]1OCC[C@@H]2CCC[C@@H]21: 3
CN(c1cc(C(C)(C)C)ncn1)[C@@H]1OCC[C@H]2CCC[C@H]21: 3
CN(c1cc(C(C)(C)C)ncn1)[C@@H]1OCC[C@H]2CCC[C@@H]21: 26

## C5H9FO2S (±0.8 kJ/mol)

C[S@@](=O)C[C@@H](F)CC=O: 0
C[S@@](=O)C[C@H](F)CC=O: 4

## C9H14N2O (±0.9 kJ/mol)

C[C@@H]1[C@@H]2CC[C@H](C#N)[C@@H]2[C@H]1NO: 0
C[C@@H]1[C@@H]2CC[C@H](C#N)[C@@H]2[C@@H]1NO: 15
C[C@@H]1[C@@H]2CC[C@@H](C#N)[C@H]2[C@H]1NO: 92
C[C@@H]1[C@@H]2CC[C@H](C#N)[C@H]2[C@H]1NO: 99

## C15H22N6OS (±1.4 kJ/mol)

OC[C@@H](S)c1n[nH]nc1CCC[C@]12CCc3nn[nH]c3[C@H]1CC2: 0
OC[C@@H](S)c1n[nH]nc1CCC[C@@]12CCc3nn[nH]c3[C@@H]1CC2: 15
OC[C@@H](S)c1n[nH]nc1CCC[C@@]12CCc3nn[nH]c3[C@H]1CC2: 76
OC[C@@H](S)c1n[nH]nc1CCC[C@]12CCc3nn[nH]c3[C@@H]1CC2: 77

## C9H9N3O2 (±1 kJ/mol)

N/N=C/C=C/c1ccc([N+](=O)[O-])cc1: 0
N/N=C\C=C\c1ccc([N+](=O)[O-])cc1: 11
N/N=C/C=C\c1ccc([N+](=O)[O-])cc1: 11
N/N=C\C=C/c1ccc([N+](=O)[O-])cc1: 19

## C11H11FN2 (±1 kJ/mol)

C/N=C(/CF)Cc1ccc(C#N)cc1: 0
C/N=C(\CF)Cc1ccc(C#N)cc1: 1